Octopus cut from calcium oxide, Ca18O18, computed:

Root-mean-square spreads of the atoms along three axes (Å): as cut 4.1 × 2.7 × 1.6, relaxed 3.3 × 1.9 × 1.7

Energy released: 46.9 eV, ±2%


Octopus cut from silver, Ag52:

Root-mean-square spreads of the atoms along three axes (Å): as cut 5.0 × 4.7 × 2.3, relaxed 3.2 × 3.0 × 1.9

Energy released: 42.4 eV, error not measured

As cut (Å):
Ag -8.11 -4.05 -4.03
Ag -8.11 -4.08 -0.02
Ag -8.14 -2.00 -2.03
Ag -8.09 2.07 -2.02
Ag -8.13 4.05 -4.04
Ag -6.07 -4.08 2.01
Ag -6.09 -2.02 -0.01
Ag -6.09 -2.02 4.03
Ag -6.13 2.02 -0.01
Ag -4.09 -8.14 -4.05
Ag -4.03 -2.06 2.03
Ag -4.04 2.05 2.01
Ag -4.07 8.12 -4.08
Ag -4.08 8.12 -0.03
Ag -2.02 -8.11 -2.02
Ag -2.04 -6.08 -0.03
Ag -2.01 -4.05 2.07
Ag -2.00 -2.03 0.04
Ag -2.03 0.00 2.02
Ag -2.01 2.00 0.02
Ag -2.04 4.03 2.07
Ag -2.05 6.08 -0.01
Ag -2.05 6.09 4.03
Ag -2.01 8.13 -2.02
Ag 0.03 -2.01 2.04
Ag 0.03 -0.05 0.03
Ag 0.05 2.00 2.08
Ag 2.02 -8.10 -2.04
Ag 2.01 -6.10 0.02
Ag 2.03 -4.10 2.00
Ag 2.06 -2.05 0.01
Ag 2.03 -0.01 2.03
Ag 2.01 2.02 -0.01
Ag 2.06 4.09 2.04
Ag 2.06 6.08 -0.03
Ag 2.01 8.11 -2.05
Ag 4.07 -8.11 -4.06
Ag 4.05 -8.12 -0.02
Ag 4.07 -6.08 2.07
Ag 4.06 -2.06 2.01
Ag 4.10 2.00 2.00
Ag 4.06 8.15 -4.07
Ag 6.09 -2.02 -0.00
Ag 6.11 -2.04 4.08
Ag 6.11 2.01 -0.00
Ag 6.11 4.03 2.02
Ag 8.11 -4.03 -4.01
Ag 8.10 -4.05 0.01
Ag 8.10 -2.04 -2.02
Ag 8.09 2.02 -2.02
Ag 8.11 4.06 -4.05
Ag 8.13 4.04 0.01

Relaxed (Å):
Ag (-2.99, -3.77, -2.39); Ag (-4.14, -3.63, 0.13); Ag (-4.18, -1.38, -1.65); Ag (-5.17, 1.03, -0.66); Ag (-3.56, 3.09, -0.03); Ag (-4.95, -3.12, 2.85); Ag (-5.01, -1.15, 0.97); Ag (-5.51, -0.43, 3.54); Ag (-2.49, 0.89, -1.31); Ag (-1.50, -1.47, -2.42); Ag (-2.94, -1.21, 3.06); Ag (-3.85, 1.19, 1.89); Ag (-0.29, 0.97, -3.14); Ag (-1.79, 3.50, -2.21); Ag (-0.22, -4.00, -2.66); Ag (-1.58, -4.74, -0.25); Ag (-2.36, -3.83, 2.25); Ag (-2.16, -1.49, 0.34); Ag (-1.13, 0.63, 2.02); Ag (-0.63, 2.72, 0.12); Ag (-1.97, 3.31, 2.37); Ag (0.46, 4.96, 1.39); Ag (-1.99, 5.23, 0.22); Ag (0.98, 3.12, -2.05); Ag (-0.32, -1.99, 2.42); Ag (0.12, 0.11, -0.52); Ag (0.79, 2.49, 2.66); Ag (2.55, -3.77, -2.25); Ag (1.11, -5.47, -0.63); Ag (0.26, -4.68, 1.90); Ag (0.38, -2.73, -0.27); Ag (1.64, -0.09, 2.08); Ag (2.18, 2.08, 0.23); Ag (2.94, 4.15, 2.21); Ag (2.60, 4.93, -0.44); Ag (0.12, 5.61, -1.43); Ag (5.26, -4.02, -2.51); Ag (3.84, -5.91, -1.08); Ag (2.93, -5.40, 1.45); Ag (2.29, -2.80, 1.93); Ag (3.89, 1.54, 2.28); Ag (2.26, 5.21, -3.20); Ag (2.57, -1.11, -0.32); Ag (4.46, -1.07, 1.62); Ag (4.61, 0.76, -0.56); Ag (4.81, 3.36, 0.35); Ag (1.18, -1.53, -2.83); Ag (4.25, -3.35, -0.02); Ag (4.22, -1.47, -2.41); Ag (2.47, 0.76, -2.37); Ag (2.08, 2.56, -4.41); Ag (3.84, 3.10, -2.20)


Spider cut from germanium, Ge13H18, heated, 1.5 ps at each temperature:

| temperature (K) | bonds left from before heating | pieces | outcome |
| --- | --- | --- | --- |
| 300 | 100% | 1 | holds its shape |
| 700 | 100% | 1 | holds its shape |
| 1100 | 100% | 1 | holds its shape |
| 1600 | 100% | 1 | holds its shape |
| 2200 | 83% | 3 | loses a piece |

Pieces at the end of 2200 K: Ge12H15, GeH2 and H


Wagon cut from magnesium oxide, Mg29O29:

Root-mean-square spreads of the atoms along three axes (Å): as cut 3.7 × 3.5 × 1.5, relaxed 3.7 × 2.6 × 1.3

Energy released: 62.9 eV, ±2%